**Enthalpies of isomers (computed, gas phase, 298.15 K, machine-learned potential, ±1 kJ/mol)**

C6H6F3NO2:

isomer,enthalpy above the lowest of these (kJ/mol)
N#CC/C=C(/O)COC(F)(F)F,11.9
N#CC/C=C(\O)COC(F)(F)F,0.0

C14H17F3S:

isomer,enthalpy above the lowest of these (kJ/mol)
FC(F)(F)[C@@H]1CC[C@H](S)[C@@H](Cc2ccccc2)C1,8.5
FC(F)(F)[C@@H]1CC[C@@H](S)[C@@H](Cc2ccccc2)C1,6.5
FC(F)(F)[C@@H]1CC[C@H](S)[C@H](Cc2ccccc2)C1,1.0
FC(F)(F)[C@@H]1CC[C@@H](S)[C@H](Cc2ccccc2)C1,0.0